## Calculated geometry and vibrations (isolated molecules, Å, at the energy minimum)

### C#C[C@H]1C[C@@H](C(C)C)CCC[C@@H]1COc1ccc2c(c1)CNCN2, C21H30N2O

54
C#C[C@H]1C[C@@H](C(C)C)CCC[C@@H]1COc1ccc2c(c1)CNCN2 C21H30N2O
H -1.7744 0.9870 4.6981
C -2.5030 2.2321 -1.4364
H -0.0364 0.8131 4.6661
C -0.0581 -0.4117 -0.5009
C -0.8551 0.0067 0.7234
H 0.7640 -0.0308 2.1559
H -1.8467 -0.4490 0.6387
C -0.3435 4.6355 3.4071
C -1.0765 -0.4201 3.2414
H 1.8396 -1.0359 -5.3836
C -1.8258 1.9203 -0.4881
H -2.9038 2.8052 4.8636
H 1.2925 -0.6041 -2.5993
C -0.7800 2.1484 3.1768
H -0.4484 5.5069 4.0538
C -2.4218 3.6727 4.4145
C 2.6930 -3.6071 -5.9957
O -0.0739 -1.8259 -0.5782
H -1.9408 3.1831 1.6815
C -0.9637 3.4020 4.0540
H 4.2452 -2.6489 -5.1685
H 3.2100 -0.8084 -4.3171
H -3.0929 2.5082 -2.2748
H 2.0256 -5.3113 -5.0183
C -1.6892 2.1551 1.9436
H -0.4193 3.2080 4.9844
H 0.2522 2.1857 2.8110
H 0.0302 -1.5794 1.8075
C 2.5714 -1.5672 -4.7696
N 2.4537 -4.4217 -4.8099
H 3.2841 -4.1904 -6.6983
H -0.0077 -4.3295 -0.9422
H 0.9758 -0.0539 -0.4132
H -0.0475 1.9917 0.5894
C 1.8535 -2.3513 -3.6933
C -0.9196 0.8820 4.0256
H -0.4965 0.0147 -1.4061
H -0.8594 -1.2505 3.9148
H 1.7564 -3.3111 -6.4837
H -2.1188 -0.5486 2.9393
C 1.1289 -4.4478 -2.7611
C 1.2353 -1.6833 -2.6310
H -2.6384 1.6540 2.1486
N 3.3929 -2.3927 -5.6522
C 0.5628 -2.3915 -1.6452
C 1.7989 -3.7415 -3.7667
C 0.5154 -3.7859 -1.7157
H -2.4882 4.4949 5.1269
H 1.0944 -5.5291 -2.8062
H 0.7185 4.4854 3.2106
H -0.8296 4.8728 2.4591
H -2.9973 3.9566 3.5326
C -0.1973 -0.5305 1.9952
C -1.0407 1.5368 0.6912

Harmonic vibrations (cm^-1): 16, 23, 29, 56, 75, 84, 101, 107, 118, 136, 150, 159, 197, 210, 218, 229, 242, 256, 278, 290, 322, 328, 334, 370, 375, 386, 392, 441, 446, 458, 470, 489, 491, 521, 527, 532, 575, 583, 612, 641, 645, 648, 696, 724, 755, 762, 792, 811, 829, 853, 858, 869, 872, 904, 929, 934, 948, 954, 960, 968, 973, 991, 1010, 1013, 1032, 1045, 1047, 1067, 1081, 1099, 1106, 1126, 1131, 1148, 1149, 1163, 1171, 1191, 1196, 1205, 1216, 1218, 1242, 1254, 1264, 1270, 1275, 1281, 1290, 1309, 1319, 1329, 1335, 1340, 1345, 1356, 1361, 1363, 1372, 1382, 1383, 1391, 1398, 1408, 1408, 1416, 1428, 1430, 1450, 1486, 1490, 1490, 1494, 1496, 1500, 1501, 1504, 1514, 1515, 1516, 1516, 1520, 1550, 1646, 1668, 2164, 2983, 2988, 2993, 2999, 3010, 3015, 3022, 3025, 3027, 3029, 3034, 3036, 3042, 3062, 3062, 3077, 3082, 3087, 3093, 3100, 3104, 3106, 3108, 3114, 3170, 3192, 3204, 3461, 3515, 3567
Zero-point energy: 1254 kJ/mol
Entropy at 298.15 K (vibrations below 60 cm^-1 counted as 60): 666.4 J/(mol K)
Rotational constants (GHz): 0.601, 0.081, 0.077

### C#C[C@H]1C[C@@H]([C@H](C)[C@@H]2C[C@@H]3SCO[C@H](CCO)[C@H]3CS2)CN1CC, C19H31NO2S2

55
C#C[C@H]1C[C@@H]([C@H](C)[C@@H]2C[C@@H]3SCO[C@H](CCO)[C@H]3CS2)CN1CC C19H31NO2S2
H -0.8120 1.7733 -2.5112
S 0.6082 -2.2680 2.7086
C -0.3494 3.8066 0.1035
H -0.2895 4.1663 -0.9326
H -0.3429 -2.3003 0.5210
H 3.7103 -4.6595 0.1779
H 0.8368 1.3772 -2.9882
C 0.5714 1.5805 -0.8452
C 2.7501 -5.0066 -0.2101
C 1.6372 -4.2128 0.4518
C 0.6130 -1.9422 0.9237
H -2.0821 1.3027 -0.7764
C -3.2065 3.9794 -2.4322
H -4.1026 5.4710 0.7511
H 0.4353 3.0114 -2.4813
C 0.6206 -4.0661 2.5678
S 1.9057 -0.6400 -1.6625
H 2.7382 -4.8385 -1.2860
H -1.1280 6.1103 1.0865
H 1.5974 1.9019 -0.6302
H 0.7514 -2.7429 -1.7070
C 0.5421 0.0483 -0.6762
H 0.6690 -4.5627 0.0682
C 1.6919 -2.3870 -1.2775
O 1.7143 -4.5385 1.8369
C -2.5889 3.2433 0.0734
C -3.2584 5.9189 1.2739
C 1.7439 -2.6968 0.2175
H -3.4467 4.2740 -3.4238
C -1.8382 1.8982 0.1012
H -3.2622 5.5679 2.3051
H 1.6099 -0.0510 1.1862
H -1.9665 5.8954 -0.4509
H -0.3158 -4.3946 2.1055
H 0.0209 2.0270 1.1735
H 0.4650 4.2593 0.6692
H -3.5043 3.2046 0.6622
H 0.6934 -4.4678 3.5749
O 1.4078 -6.9225 -0.5781
H 1.2745 -7.8478 -0.3697
C 0.6720 -0.4246 0.7659
C -1.9437 5.5728 0.6005
H -2.1366 1.3325 0.9823
H -0.1444 -0.0096 1.3607
H 2.6987 -2.3512 0.6245
H -3.4072 6.9976 1.2737
C 0.2398 1.9590 -2.2890
C 2.6231 -6.4948 0.0308
H 2.5030 -2.8777 -1.8108
H -0.3942 -0.3348 -1.0978
C -2.9430 3.6335 -1.3062
H 2.6110 -6.7000 1.1017
N -1.6312 4.1567 0.7036
C -0.3385 2.2778 0.1768
H 3.4769 -7.0092 -0.4174

Harmonic vibrations (cm^-1): 18, 23, 33, 42, 53, 62, 80, 85, 106, 122, 135, 143, 149, 168, 173, 182, 210, 228, 244, 253, 257, 269, 271, 291, 315, 321, 345, 348, 364, 382, 403, 417, 450, 477, 491, 510, 520, 537, 559, 585, 599, 616, 640, 658, 688, 725, 739, 778, 780, 787, 815, 818, 841, 874, 889, 909, 923, 942, 950, 965, 973, 983, 1001, 1011, 1021, 1039, 1060, 1069, 1071, 1084, 1093, 1097, 1107, 1120, 1121, 1133, 1136, 1149, 1154, 1161, 1168, 1187, 1190, 1205, 1212, 1233, 1236, 1242, 1254, 1264, 1274, 1288, 1289, 1300, 1320, 1322, 1330, 1332, 1334, 1338, 1338, 1346, 1354, 1357, 1368, 1378, 1385, 1388, 1397, 1400, 1407, 1420, 1424, 1430, 1454, 1464, 1472, 1481, 1481, 1494, 1500, 1500, 1504, 1515, 1518, 1524, 1528, 2153, 2959, 2978, 2985, 2992, 2999, 3007, 3012, 3022, 3027, 3028, 3042, 3045, 3046, 3052, 3064, 3067, 3072, 3079, 3080, 3082, 3089, 3109, 3117, 3120, 3121, 3124, 3125, 3129, 3133, 3458, 3861
Zero-point energy: 1259 kJ/mol
Entropy at 298.15 K (vibrations below 60 cm^-1 counted as 60): 714.1 J/(mol K)
Rotational constants (GHz): 0.475, 0.081, 0.075

### C#C[C@H]1C[C@@H]([C@H](C)[C@@H]2C[C@@H]3SCO[C@H](CCO)[C@@H]3CS2)CN1CC, C19H31NO2S2

55
C#C[C@H]1C[C@@H]([C@H](C)[C@@H]2C[C@@H]3SCO[C@H](CCO)[C@@H]3CS2)CN1CC C19H31NO2S2
H 4.8068 0.8759 -1.8423
C -2.5276 -1.8731 -0.8986
C 2.1068 3.2806 -0.3696
C -1.9178 -2.6152 0.3119
H -3.9430 -0.3271 -0.3284
H 2.1139 3.3036 0.7220
H -0.2192 -0.8215 -0.4055
O 0.5770 3.4931 -2.2769
H 2.2084 -2.6445 -0.6379
H 0.8970 0.8598 -1.0493
C -2.5591 0.7421 1.7544
C 2.6936 1.9615 -0.8419
H 0.3586 4.5206 -0.4855
H 1.1113 4.1967 -2.6503
C 0.6957 3.5499 -0.8571
H 2.7151 -0.3472 -2.1205
H -2.3987 -3.5874 0.4351
H -3.3035 -1.9473 1.8316
H 2.4404 0.9161 1.5596
C -2.3332 0.6090 -1.2829
H 0.7546 1.3683 1.2504
H 1.1801 -4.0432 1.0488
H -0.0058 -3.4348 2.1946
C 1.6097 -1.7893 -0.9597
H -4.7124 0.8377 1.4276
S 1.0470 -0.9881 1.5751
C -2.8519 -0.4417 -0.4016
H -3.4361 -2.3589 -1.2490
H -1.3898 2.2129 -2.5870
H 2.7742 4.0802 -0.7006
C 4.7559 0.8256 -0.7489
H -4.2442 -0.1045 2.8456
H -4.1541 1.6528 2.8816
C 0.1187 -3.8425 1.1912
H 5.7540 0.9177 -0.3298
C 1.8379 0.7331 -0.5047
H -0.4159 -4.7915 1.1449
H 2.8075 1.9861 -1.9339
H -1.6076 -1.7740 2.3298
C -4.0027 0.7764 2.2522
C 2.4979 -0.5324 -1.0652
H -1.8762 0.7182 2.6063
C -2.2882 -1.7014 1.4818
O 3.9901 1.8942 -0.2553
C 1.5437 0.6603 0.9961
H -2.3443 1.6572 1.1978
H 0.0016 2.7989 -0.4829
C -0.4138 -2.8850 0.1301
H -1.8301 -1.8404 -1.7344
C -1.8497 1.4598 -1.9900
H 1.2203 -2.0256 -1.9547
C 0.4270 -1.6060 -0.0172
H -0.3310 -3.3973 -0.8364
S 4.1115 -0.7937 -0.2713
N -2.2004 -0.3747 0.9011

Harmonic vibrations (cm^-1): 34, 38, 55, 72, 80, 80, 88, 95, 110, 128, 150, 156, 161, 179, 191, 206, 214, 235, 241, 244, 251, 277, 289, 294, 318, 332, 341, 352, 358, 388, 400, 424, 460, 480, 511, 533, 542, 560, 566, 606, 628, 644, 663, 690, 713, 731, 736, 739, 785, 789, 796, 821, 842, 868, 899, 906, 920, 935, 947, 949, 963, 984, 990, 998, 1009, 1020, 1024, 1044, 1057, 1070, 1089, 1096, 1105, 1106, 1114, 1121, 1128, 1132, 1158, 1162, 1179, 1185, 1192, 1206, 1222, 1246, 1252, 1263, 1266, 1271, 1289, 1292, 1297, 1302, 1310, 1313, 1326, 1336, 1346, 1348, 1357, 1364, 1368, 1371, 1373, 1382, 1387, 1394, 1403, 1406, 1408, 1412, 1420, 1423, 1432, 1475, 1478, 1481, 1490, 1492, 1498, 1501, 1504, 1507, 1508, 1517, 1524, 2162, 2931, 2951, 2982, 2990, 2996, 3009, 3026, 3028, 3029, 3034, 3034, 3039, 3041, 3047, 3050, 3064, 3068, 3071, 3083, 3087, 3103, 3106, 3108, 3109, 3113, 3115, 3116, 3120, 3132, 3419, 3839
Zero-point energy: 1260 kJ/mol
Entropy at 298.15 K (vibrations below 60 cm^-1 counted as 60): 695.4 J/(mol K)
Rotational constants (GHz): 0.290, 0.173, 0.131

### C#C[C@H]1C[C@H]([C@H](C)N2C[C@H](C)C[C@@H]3CCC[C@H]32)NC[C@@H]1OC, C19H32N2O

54
C#C[C@H]1C[C@H]([C@H](C)N2C[C@H](C)C[C@@H]3CCC[C@H]32)NC[C@@H]1OC C19H32N2O
H 2.9256 -1.9388 4.1322
H 1.2781 -0.3068 4.6832
H -4.0644 3.9441 -2.1818
C -0.2846 2.8470 -0.8790
C 2.8251 -2.5330 1.2013
H -1.1210 -1.6028 -0.8451
H 3.2342 -2.4109 -2.2516
H 0.2484 -1.7029 4.9108
H 3.8802 -2.5771 1.4824
H 0.1256 -2.5722 1.8150
C -0.8465 0.5076 -0.9843
C 1.1835 -1.8179 -0.5159
H -1.2301 4.1020 -2.3291
H -2.9296 2.3470 -3.0267
C 2.0380 -1.6650 2.1538
C 0.8564 -1.1748 4.1785
H -0.0460 3.6579 -0.1921
H 1.7038 -3.1260 3.6905
H 2.4383 -3.5587 1.2273
H -2.0627 0.1314 1.4624
N 0.4315 -0.9873 0.4335
H -2.0925 -1.6479 1.4504
H -4.1901 4.7573 -0.6140
H -3.0110 -0.7440 0.2648
H 2.4381 -0.6443 2.0972
H 3.1143 -0.9699 -0.2242
H 0.2814 1.3846 0.4183
O -2.5286 3.6341 -0.8028
H 2.8886 -3.8350 -1.2684
C 0.5565 -1.5530 1.7759
C -1.0261 1.8892 -3.6997
C 2.6641 -1.9674 -0.2037
C -0.2469 1.7403 -4.6086
C -0.9190 -0.7765 -0.1478
H -0.0479 0.3660 -1.7314
C 3.3353 -2.8390 -1.2541
H -3.0439 5.3558 -1.8336
C -1.9634 2.0832 -2.5918
C 0.0136 -0.7318 2.9550
C -3.5009 4.4608 -1.3995
H 4.3981 -2.9534 -1.0416
H 0.5536 2.7290 -1.5822
H 0.1631 0.3269 2.7365
N -0.5433 1.6361 -0.1149
H -2.4073 -0.0254 -2.3806
H 0.4333 1.6091 -5.4128
C -1.5011 3.2506 -1.6933
H 1.0703 -1.3819 -1.5091
H -1.0448 -0.8783 3.1363
H 0.7387 -2.8299 -0.5604
H -2.9318 1.0001 -1.0308
C 1.9756 -2.0704 3.6159
C -2.0817 -0.7530 0.8320
C -2.1280 0.8150 -1.7423

Harmonic vibrations (cm^-1): 23, 30, 46, 60, 65, 82, 92, 110, 136, 162, 181, 185, 204, 217, 222, 230, 249, 284, 296, 302, 320, 338, 363, 374, 390, 408, 411, 423, 452, 466, 489, 520, 547, 569, 591, 611, 634, 639, 648, 648, 752, 778, 812, 826, 848, 859, 884, 888, 890, 926, 933, 938, 947, 962, 964, 968, 990, 995, 1030, 1040, 1056, 1066, 1073, 1088, 1096, 1104, 1117, 1127, 1140, 1146, 1147, 1158, 1172, 1185, 1185, 1190, 1202, 1212, 1220, 1233, 1237, 1249, 1263, 1267, 1290, 1292, 1300, 1311, 1318, 1323, 1332, 1335, 1338, 1343, 1354, 1362, 1369, 1375, 1382, 1389, 1394, 1399, 1404, 1412, 1414, 1426, 1434, 1443, 1475, 1483, 1486, 1489, 1494, 1495, 1498, 1501, 1503, 1505, 1507, 1513, 1516, 1517, 1526, 2165, 2879, 2892, 2929, 2951, 2953, 2989, 2994, 3001, 3002, 3021, 3027, 3036, 3044, 3050, 3054, 3056, 3057, 3059, 3065, 3074, 3091, 3092, 3100, 3108, 3108, 3110, 3123, 3137, 3152, 3155, 3462, 3503
Zero-point energy: 1285 kJ/mol
Entropy at 298.15 K (vibrations below 60 cm^-1 counted as 60): 644.5 J/(mol K)
Rotational constants (GHz): 0.471, 0.161, 0.134